## Geometry, calculated (gas phase, Å, at the energy minimum)

25
C8H13F2NO
H -1.4264 1.1047 0.5604
H 2.6932 1.1546 -2.2127
H -0.4368 -2.0409 -1.1283
C 0.5911 0.8846 1.3131
C -0.3550 -1.0423 -0.7024
H 2.4372 0.7635 0.2319
H -0.4246 -1.6623 1.3704
N 1.6848 1.0403 -2.2941
C -2.3894 -1.4504 0.6664
C -0.9582 -0.9835 0.6968
C -0.8655 0.4434 1.2283
O 1.5110 -0.3876 -2.0722
H 1.7340 -1.4174 -0.3143
H 0.0193 1.8104 -1.2924
C 1.3678 0.7028 0.0128
H -3.0262 -0.8479 0.0163
F -2.4631 -2.7402 0.2416
H 0.6523 1.9267 1.6314
C 1.0884 1.6783 -1.1236
H -0.9113 -0.3684 -1.3596
F -2.9280 -1.4210 1.9167
H 1.5441 2.6567 -0.9797
H 1.0812 0.2961 2.0925
C 1.1081 -0.6152 -0.7110
H -1.3280 0.5150 2.2119
SMILES: FC(F)[C@@H]1CC[C@@H]2CNO[C@@H]2C1